Proton affinities, computed (gas phase, 298.15 K, ±2 kJ/mol)

C#CCCC(=O)Cl:

ion formed	atom	proton affinity (kJ/mol)
C#CCCC(=[OH+])Cl	O	774

C#CCCC(=O)c1ccccc1:

ion formed	atom	proton affinity (kJ/mol)
C#CCCC(=[OH+])c1ccccc1	O	878

C=C(C)C(=O)C[Si](C)(C)C:

ion formed	atom	proton affinity (kJ/mol)
C=C(C)C(=[OH+])C[Si](C)(C)C	O	888

C=C(C)CC(=O)OC:

ion formed	atom	proton affinity (kJ/mol)
C=C(C)CC(=[OH+])OC	O	851
C=C(C)CC(=O)[OH+]C	O	769

C=C(C)CC(=O)c1ccc([N+](=O)[O-])cc1:

ion formed	atom	proton affinity (kJ/mol)
C=C(C)CC(=[OH+])c1ccc([N+](=O)[O-])cc1	O	847

C=C(C)CC=O:

ion formed	atom	proton affinity (kJ/mol)
C=C(C)CC=[OH+]	O	809